**Calculated electron affinities of radicals (isolated molecules, 298.15 K, ±0.5 kcal/mol)**

radical                       anion                          electron affinity (kcal/mol)
O=C([CH]CO)NCCO               O=C([CH-]CO)NCCO               50.7
[O]CCC(=O)NCCO                O=C(CC[O-])NCCO                70.3
O=C(CCO)[N]CCO                O=C(CCO)[N-]CCO                78.2
[O]CCNC(=O)CCO                O=C(CCO)NCC[O-]                63.1
O=C([CH]CO)NCCc1ccccc1        O=C([CH-]CO)NCCc1ccccc1        44.1
O=C(CCO)[N]CCc1ccccc1         O=C(CCO)[N-]CCc1ccccc1         73.5
O=C([CH]CO)NCF                O=C([CH-]CO)NCF                49.1
O=C(CCO)[N]CF                 O=C(CCO)[N-]CF                 80.2
O=C([CH]CO)NCO                O=C([CH-]CO)NCO                51.4
O=C(CCO)[N]CO                 O=C(CCO)[N-]CO                 78.9
[O]CNC(=O)CCO                 O=C(CCO)NC[O-]                 72.2
O=C([CH]CO)NCS                O=C([CH-]CO)NCS                48.6
O=C(CCO)[N]CS                 O=C(CCO)[N-]CS                 79.2
O=C(CCO)NC[S]                 O=C(CCO)NC[S-]                 63.2
O=C([CH]CO)NCc1ccccc1         O=C([CH-]CO)NCc1ccccc1         44.7
O=C(CCO)[N]Cc1ccccc1          O=C(CCO)[N-]Cc1ccccc1          75.7
O=C([CH]Cc1ccccc1)NCC(F)(F)F  O=C([CH-]Cc1ccccc1)NCC(F)(F)F  46.1
O=C(CCc1ccccc1)[N]CC(F)(F)F   O=C(CCc1ccccc1)[N-]CC(F)(F)F   76.7
O=C([CH]Cc1ccccc1)NCCO        O=C([CH-]Cc1ccccc1)NCCO        47.3
O=C(CCc1ccccc1)[N]CCO         O=C(CCc1ccccc1)[N-]CCO         75.0
[O]CCNC(=O)CCc1ccccc1         O=C(CCc1ccccc1)NCC[O-]         58.0
O=C([CH]Cc1ccccc1)NCS         O=C([CH-]Cc1ccccc1)NCS         41.3
O=C(CCc1ccccc1)[N]CS          O=C(CCc1ccccc1)[N-]CS          72.2
O=C(CCc1ccccc1)NC[S]          O=C(CCc1ccccc1)NC[S-]          58.9
O=C([CH]Cl)NCBr               O=C([CH-]Cl)NCBr               53.5
O=C([CH]Cl)NCC(F)(F)F         O=C([CH-]Cl)NCC(F)(F)F         48.2
O=C(CCl)[N]CC(F)(F)F          O=C(CCl)[N-]CC(F)(F)F          82.4
O=C([CH]Cl)NCC1CC1            O=C([CH-]Cl)NCC1CC1            40.4
O=C(CCl)[N]CC1CC1             O=C(CCl)[N-]CC1CC1             70.9